## Isomers of C8H10O2, computed (isolated molecules, 298.15 K, ±1.9 kJ/mol)

| isomer | ΔH relative to the lowest isomer listed (kJ/mol) |
| --- | --- |
| C=C/C=C/C(=O)CC(C)=O | 42.7 |
| C#CC[C@H](C=O)C[C@@H]1CO1 | 258.7 |
| C=C(C)/C=C/C=C/C(=O)O | 0.0 |